Conformers of NC(=O)CC(F)(F)c1nsnc1F (calculated, isolated molecules, atoms numbered as in the SMILES, hydrogens last, ±0.4 kJ/mol):

{"conformer": "1", "shape": "H14-N1-C2-O3 176°; N1-C2-C4-C5 154°; C2-C4-C5-F6 -62°; C4-C5-C8-N9 55°", "energy_above_the_lowest_kj_per_mol": 0.0}
{"conformer": "2", "shape": "H14-N1-C2-O3 5°; N1-C2-C4-C5 133°; C2-C4-C5-F6 -176°; C4-C5-C8-N9 65°", "energy_above_the_lowest_kj_per_mol": 0.2}
{"conformer": "3", "shape": "H14-N1-C2-O3 -169°; N1-C2-C4-C5 -116°; C2-C4-C5-F6 179°; C4-C5-C8-N9 -78°", "energy_above_the_lowest_kj_per_mol": 0.5}
{"conformer": "4", "shape": "H14-N1-C2-O3 -166°; N1-C2-C4-C5 -99°; C2-C4-C5-F6 -175°; C4-C5-C8-N9 116°", "energy_above_the_lowest_kj_per_mol": 0.6}
{"conformer": "5", "shape": "H14-N1-C2-O3 8°; N1-C2-C4-C5 51°; C2-C4-C5-F6 49°; C4-C5-C8-N9 3°", "energy_above_the_lowest_kj_per_mol": 1.8}